Enthalpies of isomers (calculated, isolated molecules, 298.15 K)

C9H8BrNO2 (±0.2 kcal/mol):

isomer,ΔH relative to the lowest isomer listed (kcal/mol)
O=[N+]([O-])c1ccc(/C=C/CBr)cc1,0.0
O=[N+]([O-])c1ccc(/C=C\CBr)cc1,1.3

C7H13NO2 (±0.5 kcal/mol):

isomer,ΔH relative to the lowest isomer listed (kcal/mol)
CC[C@@H]1CCN(C(=O)O)C1,0.0
COC/C(C)=C\NC(C)=O,30.9

C9H14OS (±0.2 kcal/mol):

isomer,ΔH relative to the lowest isomer listed (kcal/mol)
C=C[C@@H](O/C=C\SC)C1CC1,0.0
C=C[C@@H](O/C=C/SC)C1CC1,0.5

C13H23NO4 (±0.3 kcal/mol):

isomer,ΔH relative to the lowest isomer listed (kcal/mol)
CCO[C@@H]1C[C@H](C(=O)N[C@@H]2CCCCOC2)CO1,0.0
CCO[C@@H]1C[C@@H](C(=O)N[C@@H]2CCCCOC2)CO1,2.0
CCO[C@@H]1C[C@H](C(=O)N[C@H]2CCCCOC2)CO1,2.6
CCO[C@@H]1C[C@@H](C(=O)N[C@H]2CCCCOC2)CO1,3.3